Electron affinities of radicals, calculated (gas phase, 298.15 K, ±2 kJ/mol):

radical                    anion                       electron affinity (kJ/mol)
O=C[C]1CCC(C2CC2)CC1       O=C[C-]1CCC(C2CC2)CC1       158
O=C(O)[CH]C1CCC(CO)CC1     O=C(O)[CH-]C1CCC(CO)CC1     175
O=C(O)[CH]C1CCC(C(F)F)CC1  O=C(O)[CH-]C1CCC(C(F)F)CC1  187
[O]CCC1CCC(CC(=O)O)CC1     O=C(O)CC1CCC(CC[O-])CC1     190
O=C(O)[CH]C1CCC(CCO)CC1    O=C(O)[CH-]C1CCC(CCO)CC1    191
[O]CC1CCC(CC(=O)O)CC1      O=C(O)CC1CCC(C[O-])CC1      192
[O]C(=O)CC1CCC(CO)CC1      O=C([O-])CC1CCC(CO)CC1      336
[O]C(=O)CC1CCC(C(F)F)CC1   O=C([O-])CC1CCC(C(F)F)CC1   347
[O]C(=O)CC1CCC(CCO)CC1     O=C([O-])CC1CCC(CCO)CC1     347